# Calculated reaction enthalpies from bond strengths (gas phase, 298.15 K, bond dissociation enthalpies in kcal/mol, ±0.6 kcal/mol)

COC(=O)c1cccc(OCC(F)(F)F)c1 + CCl (chloromethane) → C (methane) + COC(=O)c1cc(Cl)cc(OCC(F)(F)F)c1
Broken: H-C in COC(=O)c1cccc(OCC(F)(F)F)c1 113.2, C-Cl in CCl (chloromethane) 83.6
Formed: H-C in C (methane) 104.7, C-Cl in COC(=O)c1cc(Cl)cc(OCC(F)(F)F)c1 96.4
ΔH = 196.8 - 201.1 = -4.3 kcal/mol

CCCC(=O)NO + N (ammonia) → CN (methylamine) + CCC(=O)NO
Broken: C-C in CCCC(=O)NO 90.2, N-H in N (ammonia) 107.2
Formed: C-N in CN (methylamine) 84.2, C-H in CCC(=O)NO 101.7
ΔH = 197.4 - 185.9 = 11.5 kcal/mol

CC(C)c1cc2ccccc2[nH]1 + ClCl (chlorine) → Clc1cc2ccccc2[nH]1 + CC(C)Cl
Broken: C-C in CC(C)c1cc2ccccc2[nH]1 108.7, Cl-Cl in ClCl (chlorine) 57.8
Formed: C-Cl in Clc1cc2ccccc2[nH]1 101.5, C-Cl in CC(C)Cl 85.3
ΔH = 166.5 - 186.8 = -20.3 kcal/mol

CC(=O)Oc1cc(Br)nc(N(C)C)n1 + [H][H] (hydrogen) → CN(C)c1nccc(Br)n1 + CC(=O)O (acetic acid)
Broken: C-O in CC(=O)Oc1cc(Br)nc(N(C)C)n1 97.7, H-H in [H][H] (hydrogen) 104.1
Formed: C-H in CN(C)c1nccc(Br)n1 106.2, O-H in CC(=O)O (acetic acid) 109.3
ΔH = 201.8 - 215.5 = -13.7 kcal/mol

CC(C)(C)CCC[N+](=O)[O-] + N (ammonia) → NC[N+](=O)[O-] + CCC(C)(C)C
Broken: C-C in CC(C)(C)CCC[N+](=O)[O-] 90.6, N-H in N (ammonia) 107.2
Formed: C-N in NC[N+](=O)[O-] 89.0, C-H in CCC(C)(C)C 100.7
ΔH = 197.8 - 189.7 = 8.1 kcal/mol